# Geometry (computed, isolated molecules, Å, at the energy minimum)

## C1C[C@@H]2OCSC[C@H]2CN1, C7H13NOS

23
C7H13NOS
C -1.197 1.979 -0.143
C 0.256 1.706 -0.496
C 0.691 0.378 0.086
O 2.040 0.153 -0.298
C 2.591 -0.969 0.334
S 1.848 -2.533 -0.188
C 0.159 -2.075 0.267
C -0.239 -0.747 -0.363
C -1.672 -0.374 0.000
N -2.027 0.886 -0.637
H -1.285 2.099 0.949
H -1.529 2.907 -0.605
H 0.900 2.498 -0.112
H 0.370 1.667 -1.580
H 0.648 0.433 1.187
H 3.644 -1.013 0.070
H 2.486 -0.878 1.421
H -0.487 -2.881 -0.079
H 0.080 -2.022 1.356
H -0.164 -0.829 -1.449
H -1.758 -0.324 1.099
H -2.353 -1.151 -0.348
H -3.002 1.091 -0.471

Rotational constants (GHz): 2.373, 0.835, 0.654

## C=C[C@@H](OC/C=C\N)C(F)F, C7H11F2NO

22
C7H11F2NO
C 1.982 2.175 -0.152
C 1.447 1.343 -1.042
C 0.201 0.539 -0.785
O -0.203 0.547 0.562
C 0.525 -0.376 1.392
C 0.321 -1.813 1.022
C -0.899 -2.357 0.886
N -2.090 -1.681 1.062
C -0.964 1.133 -1.553
F -0.655 1.193 -2.873
F -2.058 0.338 -1.437
H 1.542 2.299 0.827
H 2.871 2.741 -0.386
H 1.891 1.225 -2.022
H 0.330 -0.489 -1.142
H 0.143 -0.170 2.392
H 1.587 -0.124 1.373
H 1.185 -2.447 0.897
H -0.997 -3.411 0.663
H -2.039 -0.690 0.886
H -2.892 -2.108 0.636
H -1.228 2.131 -1.205

Rotational constants (GHz): 1.387, 0.867, 0.602

## C#CCNC(=O)NF, C4H5FN2O

13
C4H5FN2O
C 0.510 0.240 2.958
C 0.214 -0.349 1.950
C -0.178 -1.049 0.725
N -0.529 -0.134 -0.341
C 0.227 -0.056 -1.452
O 1.176 -0.755 -1.734
N -0.221 0.878 -2.423
F -0.975 1.916 -1.822
H 0.785 0.755 3.844
H -1.017 -1.711 0.936
H 0.646 -1.658 0.357
H -1.224 0.574 -0.184
H 0.587 1.349 -2.816

Rotational constants (GHz): 3.646, 1.169, 0.975

## CN(/C=C\CC(=O)O)CC(=O)O, C7H11NO4

23
C7H11NO4
C -1.909 -1.666 -0.774
N -0.812 -0.754 -0.483
C -0.459 -0.717 0.885
C 0.719 -0.288 1.346
C 1.847 0.150 0.471
C 3.194 -0.161 1.066
O 3.405 -0.609 2.161
O 4.187 0.146 0.204
C -0.945 0.529 -1.126
C -2.064 1.397 -0.580
O -2.808 1.111 0.318
O -2.127 2.569 -1.246
H -2.031 -1.742 -1.854
H -2.856 -1.343 -0.330
H -1.658 -2.653 -0.394
H -1.210 -1.076 1.579
H 0.887 -0.285 2.412
H 1.784 -0.331 -0.508
H 1.841 1.228 0.280
H 5.012 -0.069 0.656
H -0.024 1.105 -1.042
H -1.124 0.388 -2.193
H -2.850 3.071 -0.849

Rotational constants (GHz): 1.671, 0.414, 0.381

## CP(C)c1ccnc(Oc2ccccc2)n1, C12H13N2OP

29
C12H13N2OP
C 3.002 -1.654 2.194
P 1.201 -1.423 1.916
C 1.047 0.383 2.188
C 1.147 -1.428 0.088
C 1.987 -2.190 -0.719
C 1.753 -2.141 -2.087
N 0.789 -1.408 -2.638
C 0.053 -0.720 -1.768
O -0.912 0.022 -2.347
C -1.678 0.831 -1.514
C -1.228 2.106 -1.210
C -2.025 2.933 -0.428
C -3.257 2.484 0.037
C -3.696 1.204 -0.288
C -2.904 0.369 -1.069
N 0.163 -0.691 -0.450
H 3.286 -2.688 2.003
H 3.607 -0.991 1.575
H 3.208 -1.447 3.243
H 1.112 0.583 3.257
H 1.824 0.942 1.666
H 0.073 0.706 1.827
H 2.786 -2.790 -0.313
H 2.367 -2.710 -2.774
H -0.268 2.434 -1.583
H -1.685 3.930 -0.185
H -3.875 3.130 0.643
H -4.655 0.854 0.066
H -3.224 -0.629 -1.331

Rotational constants (GHz): 0.756, 0.335, 0.258

## CC(=O)N[C@@]1(C)C[C@@H]2N[C@@H](N(C)C)C[C@@H]21, C11H21N3O

36
C11H21N3O
C -2.398 2.414 3.699
C -1.991 1.810 2.376
O -2.799 1.565 1.497
N -0.661 1.570 2.230
C -0.078 1.087 0.985
C -0.180 2.139 -0.102
C 1.337 0.521 1.259
C 0.809 -0.924 1.111
N 1.385 -1.660 -0.006
C 0.728 -1.128 -1.208
N 0.802 -2.101 -2.279
C 0.046 -1.659 -3.440
C 2.188 -2.330 -2.669
C -0.706 -0.778 -0.780
C -0.581 -0.358 0.679
H -2.448 3.497 3.590
H -3.390 2.054 3.954
H -1.702 2.178 4.502
H -0.041 1.856 2.967
H 0.266 1.785 -1.030
H 0.356 3.037 0.208
H -1.222 2.395 -0.287
H 2.058 0.780 0.486
H 1.760 0.774 2.231
H 0.851 -1.517 2.020
H 1.098 -2.632 0.059
H 1.261 -0.204 -1.498
H 0.405 -0.691 -3.824
H 0.153 -2.398 -4.231
H -1.009 -1.567 -3.198
H 2.770 -2.643 -1.809
H 2.219 -3.111 -3.427
H 2.649 -1.421 -3.087
H -1.306 -1.689 -0.841
H -1.176 -0.017 -1.401
H -1.452 -0.634 1.264

Rotational constants (GHz): 1.476, 0.310, 0.288